Calculated conformers of NC/C=C/C=C/C=C\C=O (isolated molecules, atoms numbered as in the SMILES, hydrogens last, from a machine-learned potential, ±0.004 eV):

{"conformer": "1", "shape": "H11-N1-C2-C3 66°; N1-C2-C3-C4 -124°; C3-C4-C5-C6 179°; C5-C6-C7-C8 -180°; C7-C8-C9-O10 180°", "relative_energy_ev": 0.000}
{"conformer": "2", "shape": "H11-N1-C2-C3 -173°; N1-C2-C3-C4 6°; C3-C4-C5-C6 180°; C5-C6-C7-C8 180°; C7-C8-C9-O10 -180°", "relative_energy_ev": 0.002}
{"conformer": "3", "shape": "H11-N1-C2-C3 60°; N1-C2-C3-C4 0°; C3-C4-C5-C6 -180°; C5-C6-C7-C8 -180°; C7-C8-C9-O10 179°", "relative_energy_ev": 0.004}
{"conformer": "4", "shape": "H11-N1-C2-C3 53°; N1-C2-C3-C4 -116°; C3-C4-C5-C6 180°; C5-C6-C7-C8 -180°; C7-C8-C9-O10 180°", "relative_energy_ev": 0.008}
{"conformer": "5", "shape": "H11-N1-C2-C3 67°; N1-C2-C3-C4 -126°; C3-C4-C5-C6 26°; C5-C6-C7-C8 179°; C7-C8-C9-O10 -180°", "relative_energy_ev": 0.133}